Reaction enthalpies from bond strengths (calculated, isolated molecules, 298.15 K, bond dissociation enthalpies in kJ/mol, machine-learned potential, ±2 kJ/mol)

CCCOC(=O)C(O)F + ClCl → O=C(OCCCCl)C(O)F + Cl
Broken: C-H in CCCOC(=O)C(O)F 427.4, Cl-Cl in ClCl 242.0
Formed: C-Cl in O=C(OCCCCl)C(O)F 356.7, H-Cl in Cl 431.1
ΔH = 669.4 - 787.8 = -118.4 kJ/mol

Cc1cc(O)on1 + N → NCc1cc(O)on1 + [H][H]
Broken: C-H in Cc1cc(O)on1 392.1, N-H in N 448.6
Formed: C-N in NCc1cc(O)on1 320.0, H-H in [H][H] 435.4
ΔH = 840.7 - 755.4 = 85.3 kJ/mol